Calculated bond dissociation enthalpies (gas phase, 298.15 K, machine-learned potential, ±0.5 kcal/mol)

**CCOc1cccc(C=O)c1**

bond: radicals formed; bond dissociation enthalpy (kcal/mol)
C-H: CCOc1cc[c]c(C=O)c1 + hydrogen atom, [H]; 114.4
C-H: CCOc1[c]c(C=O)ccc1 + hydrogen atom, [H]; 114.3
C-H: CCOc1[c]ccc(C=O)c1 + hydrogen atom, [H]; 113.5
C-H: CCOc1c[c]cc(C=O)c1 + hydrogen atom, [H]; 113.0
C-O: CC[O] + O=Cc1c[c]ccc1; 103.1
C-H: [CH2]COc1cccc(C=O)c1 + hydrogen atom, [H]; 102.9
C-C: CCOc1c[c]ccc1 + formyl radical, [CH]=O; 99.6
C-H: C[CH]Oc1cccc(C=O)c1 + hydrogen atom, [H]; 96.8
C-H: CCOc1cccc([C]=O)c1 + hydrogen atom, [H]; 91.2
C-C: methyl radical, [CH3] + [CH2]Oc1cccc(C=O)c1; 89.6
C-O: ethyl radical, [CH2]C + [O]c1cccc(C=O)c1; 69.4

**OC=Cc1ccncc1**

C-C: [CH]=CO + [c]1ccncc1; 117.2
C-O: hydroxyl radical, [OH] + [CH]=Cc1ccncc1; 109.5
C-H: O[C]=Cc1ccncc1 + hydrogen atom, [H]; 108.9
C-H: OC=Cc1[c]cncc1 + hydrogen atom, [H]; 108.8
C-H: OC=Cc1c[c]ncc1 + hydrogen atom, [H]; 107.3
C-H: OC=[C]c1ccncc1 + hydrogen atom, [H]; 107.0
O-H: [O]C=Cc1ccncc1 + hydrogen atom, [H]; 79.2

**CN(C)C=CC=CC=O**

C-C: [CH]=CN(C)C + [CH]=CC=O; 122.8
C-H: CN(C)C=CC=[C]C=O + hydrogen atom, [H]; 113.3
C-H: CN(C)[C]=CC=CC=O + hydrogen atom, [H]; 106.9
C-H: CN(C)C=[C]C=CC=O + hydrogen atom, [H]; 104.8
C-H: CN(C)C=C[C]=CC=O + hydrogen atom, [H]; 104.4
C-C: [CH]=CC=CN(C)C + formyl radical, [CH]=O; 101.6
C-N: C[N]C + [CH]=CC=CC=O; 100.1
C-H: [CH2]N(C)C=CC=CC=O + hydrogen atom, [H]; 90.7
C-H: CN(C)C=CC=C[C]=O + hydrogen atom, [H]; 89.8
C-N: methyl radical, [CH3] + C[N]C=CC=CC=O; 64.1